**Calculated geometry of C=C/C=C(\C(=O)S)c1ccc(C#N)cc1, C12H9NOS (isolated molecules, Å, at the energy minimum)**

24
C=C/C=C(\C(=O)S)c1ccc(C#N)cc1
C 0.52 0.89 -0.14
S -1.34 2.54 1.04
N -4.13 -4.11 0.54
C -1.68 -0.14 -0.73
O 0.67 3.26 -0.50
H 5.05 1.59 -0.76
C -3.35 -3.26 0.42
H -1.86 0.67 -1.42
C -2.62 -1.16 -0.60
C 1.82 0.56 -0.35
C -1.21 -2.25 1.03
H 0.63 -1.24 1.50
H -1.04 -3.06 1.72
C 4.19 0.94 -0.68
C 0.10 2.32 -0.01
H -3.52 -1.14 -1.18
H 4.35 -0.12 -0.78
H 2.04 -0.50 -0.43
C -0.49 -0.17 0.02
C -0.27 -1.23 0.90
C -2.38 -2.21 0.28
C 2.96 1.44 -0.47
H -1.26 3.87 0.97
H 2.81 2.51 -0.38

Rotational constants (GHz): 0.950, 0.297, 0.243